Geometry (computed, isolated molecules, Å, at the energy minimum):

NCCNS(=O)(=O)CS, C3H10N2O2S2

19
NCCNS(=O)(=O)CS
H -0.2338 -1.5184 3.0979
N -0.8989 -1.3193 -2.0103
S -0.2120 1.0551 1.5530
H -1.1120 -0.4332 0.1670
H -1.5772 -1.6089 -2.6996
H 0.1957 0.1668 -3.1184
S 0.7941 -1.6758 2.2554
H 1.1727 -0.0251 -0.8631
H 0.5489 1.6089 -1.1443
H -0.1194 -1.9609 -2.0732
H 1.9837 0.1940 1.4108
N -0.6482 0.4666 0.1127
C 1.1694 0.0769 2.1232
C -0.4606 0.0540 -2.2504
O -1.2927 0.8038 2.4501
C 0.2625 0.5675 -1.0203
O 0.3062 2.3697 1.3490
H 1.4673 0.5114 3.0750
H -1.3455 0.6669 -2.4146

Rotational constants (GHz): 1.456, 0.868, 0.649

NCCNS(=O)(=O)Cc1ccccc1, C9H14N2O2S

28
NCCNS(=O)(=O)Cc1ccccc1
H -0.3606 -1.6242 2.3574
H 3.4657 -1.7128 -2.1012
H 0.7151 1.9363 0.0902
H -0.6310 4.2378 0.4174
O -2.2467 -0.5442 -0.3556
H -1.3029 -2.6255 1.2319
C 1.7161 -1.2264 0.7596
N -1.4067 3.5908 0.3738
H 3.7313 -0.7820 0.1770
H -1.2079 1.6169 1.6953
N -0.7908 0.9196 1.0871
C 2.7852 -1.2053 -0.1291
C -0.2642 1.5134 -0.1428
H -0.6051 -2.7064 -1.2088
H -0.1201 0.7292 -0.8823
C 0.3493 -2.2992 -0.9046
H 1.8262 -0.8092 1.7518
H -2.1502 2.1337 -0.9147
C 1.4164 -2.2769 -1.7941
C -0.6723 -1.7413 1.3220
C 2.6361 -1.7286 -1.4088
H 1.2959 -2.6857 -2.7872
C 0.4918 -1.7728 0.3790
O -2.6929 -0.2902 2.0792
H -0.7747 3.0050 -1.5972
H -2.2361 4.1361 0.1911
C -1.1923 2.5918 -0.6739
S -1.7748 -0.3798 0.9874

Rotational constants (GHz): 0.920, 0.454, 0.368

NCCS(=O)(=O)NCC=O, C4H10N2O3S

20
NCCS(=O)(=O)NCC=O
H 2.5816 -0.8832 1.4592
O -1.3506 -1.7592 1.1758
C -1.6828 1.3324 -1.0030
H -1.0654 0.9190 -1.8027
H 3.0803 -2.2370 -0.4151
H -2.1731 0.6794 0.9145
O -0.5991 -1.4004 -1.1710
H 0.9992 0.5679 0.0663
H -2.6354 1.6041 -1.4666
S -0.8293 -0.9123 0.1546
H 1.3796 -2.1640 1.3531
N -1.8901 0.3241 0.0108
H 0.4668 0.2028 1.7257
H 1.6188 -1.9593 -1.0814
C 0.6956 -0.2233 0.7507
C -1.0547 2.5991 -0.4773
O -0.7700 2.7666 0.6824
C 1.7834 -1.2867 0.8369
N 2.3333 -1.5602 -0.4857
H -0.8880 3.3903 -1.2273

Rotational constants (GHz): 1.678, 0.829, 0.709

NCCS(=O)(=O)NCN, C3H11N3O2S

20
NCCS(=O)(=O)NCN
N 0.9714 -1.1511 0.8537
O -1.4750 -1.3827 1.0156
O -0.4740 -0.5976 -1.1190
H -0.5574 0.9866 1.9679
N -1.5344 2.2013 -1.0384
H -2.3247 2.7332 -1.3752
H 2.1579 -0.1440 -0.5081
N 2.1563 -2.1126 -1.1157
H 0.3665 1.5418 0.5468
C -1.7696 1.7714 0.3345
H 1.3340 -2.0242 -1.6971
H -1.9220 2.6595 0.9468
S -0.4807 -0.6295 0.3174
H 3.0087 -1.2520 0.5601
C 2.1255 -1.1358 -0.0635
H 0.8565 -1.9835 1.4142
C -0.5451 1.0482 0.8816
H -1.4343 1.3930 -1.6391
H -2.6491 1.1317 0.4674
H 2.1895 -3.0535 -0.7498

Rotational constants (GHz): 2.460, 0.910, 0.819